Calculated bonds broken and formed (isolated molecules, 298.15 K, bond dissociation enthalpies in kcal/mol, machine-learned potential, ±0.6 kcal/mol):

CC(C)c1cccc(C=CCc2ccccc2)c1 + hydrogen sulfide (S) → CC(C)c1cccc(S)c1 + allylbenzene (C=CCc1ccccc1): ΔH 8.7 kcal/mol
  broken: C-C in CC(C)c1cccc(C=CCc2ccccc2)c1 116.9, S-H in hydrogen sulfide (S) 90.9
  formed: C-S in CC(C)c1cccc(S)c1 87.6, C-H in allylbenzene (C=CCc1ccccc1) 111.5

CC=Cc1cccc(-c2ccccc2)c1 + water (O) → OCC=Cc1cccc(-c2ccccc2)c1 + hydrogen ([H][H]): ΔH 22.4 kcal/mol
  broken: C-H in CC=Cc1cccc(-c2ccccc2)c1 82.8, O-H in water (O) 118.6
  formed: C-O in OCC=Cc1cccc(-c2ccccc2)c1 74.9, H-H in hydrogen ([H][H]) 104.1